## Bond lengths and angles of CN(CF)[C@H]1N(C)[C@@H](CCO)N(CNN)C[C@@]1(N)F (calculated, gas phase, atoms numbered as in the SMILES, hydrogens last)

bond: length (Å)
- C1-N2: 1.456
- N2-C3: 1.385
- C3-F4: 1.435
- N2-C5: 1.444
- C5-N6: 1.458
- N6-C7: 1.457
- N6-C8: 1.481
- C8-C9: 1.527
- C9-C10: 1.521
- C10-O11: 1.417
- C8-N12: 1.458
- N12-C13: 1.457
- C13-N14: 1.454
- N14-N15: 1.427
- N12-C16: 1.453
- C16-C17: 1.529
- C17-N18: 1.413
- C17-F19: 1.416
- C17-C5: 1.548
- C1-H20: 1.089
- C1-H21: 1.086
- C1-H22: 1.091
- C3-H23: 1.088
- C3-H24: 1.087
- C5-H25: 1.100
- C7-H26: 1.085
- C7-H27: 1.100
- C7-H28: 1.087
- C8-H29: 1.099
- C9-H30: 1.091
- C9-H31: 1.091
- C10-H32: 1.089
- C10-H33: 1.098
- O11-H34: 0.969
- C13-H35: 1.096
- C13-H36: 1.092
- N14-H37: 1.015
- N15-H38: 1.014
- N15-H39: 1.009
- C16-H40: 1.088
- C16-H41: 1.089
- N18-H42: 1.010
- N18-H43: 1.013

angle: value (degrees)
- C1-N2-C3: 116.8
- C1-N2-C5: 120.4
- C3-N2-C5: 119.0
- N2-C3-F4: 113.7
- N2-C5-N6: 109.8
- N2-C5-C17: 114.6
- N6-C5-C17: 109.6
- C5-N6-C7: 111.7
- C5-N6-C8: 113.2
- C7-N6-C8: 108.9
- N6-C8-C9: 109.2
- N6-C8-N12: 113.4
- C9-C8-N12: 110.5
- C8-C9-C10: 112.9